Snake cut from table salt, Na12Cl12, computed

Root-mean-square spreads of the atoms along three axes (Å): as cut 6.6 × 2.2 × 1.1, relaxed 3.3 × 2.2 × 1.4

Energy released: 14.6 eV, ±2%